**Conformers (calculated, isolated molecules, atoms numbered as in the SMILES, hydrogens last, ±0.1 kcal/mol)**

CS(=O)(=O)COC(=O)c1cccc(Br)c1:

{"conformer": "1", "shape": "C1-S2-C5-O6 69°; S2-C5-O6-C7 -97°; C5-O6-C7-O8 0°; O6-C7-C9-C10 -4°", "relative_energy_kcal_per_mol": 0.00}
{"conformer": "2", "shape": "C1-S2-C5-O6 68°; S2-C5-O6-C7 -98°; C5-O6-C7-O8 -1°; O6-C7-C9-C10 -7°", "relative_energy_kcal_per_mol": 0.01}
{"conformer": "3", "shape": "C1-S2-C5-O6 68°; S2-C5-O6-C7 -97°; C5-O6-C7-O8 0°; O6-C7-C9-C10 177°", "relative_energy_kcal_per_mol": 0.09}
{"conformer": "4", "shape": "C1-S2-C5-O6 -97°; S2-C5-O6-C7 81°; C5-O6-C7-O8 1°; O6-C7-C9-C10 5°", "relative_energy_kcal_per_mol": 0.37}

CS(=O)(=O)COC(=O)c1cccc(C#N)c1:

{"conformer": "1", "shape": "C1-S2-C5-O6 -75°; S2-C5-O6-C7 95°; C5-O6-C7-O8 -1°; O6-C7-C9-C10 3°", "relative_energy_kcal_per_mol": 0.00}
{"conformer": "2", "shape": "C1-S2-C5-O6 -70°; S2-C5-O6-C7 97°; C5-O6-C7-O8 0°; O6-C7-C9-C10 -177°", "relative_energy_kcal_per_mol": 0.14}
{"conformer": "3", "shape": "C1-S2-C5-O6 64°; S2-C5-O6-C7 98°; C5-O6-C7-O8 8°; O6-C7-C9-C10 177°", "relative_energy_kcal_per_mol": 0.46}
{"conformer": "4", "shape": "C1-S2-C5-O6 -64°; S2-C5-O6-C7 -99°; C5-O6-C7-O8 -7°; O6-C7-C9-C10 2°", "relative_energy_kcal_per_mol": 1.04}
{"conformer": "5", "shape": "C1-S2-C5-O6 -61°; S2-C5-O6-C7 -178°; C5-O6-C7-O8 -1°; O6-C7-C9-C10 175°", "relative_energy_kcal_per_mol": 1.21}

CS(=O)(=O)COC(=O)c1cccc(C(=O)O)c1:

{"conformer": "1", "shape": "C1-S2-C5-O6 72°; S2-C5-O6-C7 -97°; C5-O6-C7-O8 0°; O6-C7-C9-C10 174°; C12-C13-C14-O15 0°", "relative_energy_kcal_per_mol": 0.00}
{"conformer": "2", "shape": "C1-S2-C5-O6 -70°; S2-C5-O6-C7 96°; C5-O6-C7-O8 -1°; O6-C7-C9-C10 -178°; C12-C13-C14-O15 179°", "relative_energy_kcal_per_mol": 0.31}
{"conformer": "3", "shape": "C1-S2-C5-O6 63°; S2-C5-O6-C7 99°; C5-O6-C7-O8 9°; O6-C7-C9-C10 179°; C12-C13-C14-O15 -179°", "relative_energy_kcal_per_mol": 0.38}
{"conformer": "4", "shape": "C1-S2-C5-O6 -106°; S2-C5-O6-C7 77°; C5-O6-C7-O8 3°; O6-C7-C9-C10 179°; C12-C13-C14-O15 179°", "relative_energy_kcal_per_mol": 0.55}
{"conformer": "5", "shape": "C1-S2-C5-O6 63°; S2-C5-O6-C7 99°; C5-O6-C7-O8 8°; O6-C7-C9-C10 -2°; C12-C13-C14-O15 -1°", "relative_energy_kcal_per_mol": 1.05}

CS(=O)(=O)COC(=O)c1cccc(C(N)=O)c1:

{"conformer": "1", "shape": "C1-S2-C5-O6 -71°; S2-C5-O6-C7 96°; C5-O6-C7-O8 2°; O6-C7-C9-C10 -176°; C12-C13-C14-N15 -163°", "relative_energy_kcal_per_mol": 0.00}
{"conformer": "2", "shape": "C1-S2-C5-O6 63°; S2-C5-O6-C7 98°; C5-O6-C7-O8 8°; O6-C7-C9-C10 -3°; C12-C13-C14-N15 163°", "relative_energy_kcal_per_mol": 1.02}
{"conformer": "3", "shape": "C1-S2-C5-O6 -68°; S2-C5-O6-C7 97°; C5-O6-C7-O8 0°; O6-C7-C9-C10 3°; C12-C13-C14-N15 -22°", "relative_energy_kcal_per_mol": 1.04}
{"conformer": "4", "shape": "C1-S2-C5-O6 62°; S2-C5-O6-C7 99°; C5-O6-C7-O8 9°; O6-C7-C9-C10 178°; C12-C13-C14-N15 20°", "relative_energy_kcal_per_mol": 1.06}
{"conformer": "5", "shape": "C1-S2-C5-O6 71°; S2-C5-O6-C7 -95°; C5-O6-C7-O8 2°; O6-C7-C9-C10 180°; C12-C13-C14-N15 22°", "relative_energy_kcal_per_mol": 1.13}

CS(=O)(=O)COC(=O)c1cccc(C2CC2)c1:

{"conformer": "1", "shape": "C1-S2-C5-O6 -67°; S2-C5-O6-C7 98°; C5-O6-C7-O8 0°; O6-C7-C9-C10 -177°; C12-C13-C14-C15 -36°", "relative_energy_kcal_per_mol": 0.00}
{"conformer": "2", "shape": "C1-S2-C5-O6 66°; S2-C5-O6-C7 -97°; C5-O6-C7-O8 0°; O6-C7-C9-C10 -3°; C12-C13-C14-C15 -34°", "relative_energy_kcal_per_mol": 0.02}
{"conformer": "3", "shape": "C1-S2-C5-O6 -68°; S2-C5-O6-C7 97°; C5-O6-C7-O8 0°; O6-C7-C9-C10 -179°; C12-C13-C14-C15 -126°", "relative_energy_kcal_per_mol": 0.98}
{"conformer": "4", "shape": "C1-S2-C5-O6 66°; S2-C5-O6-C7 -98°; C5-O6-C7-O8 -1°; O6-C7-C9-C10 -3°; C12-C13-C14-C15 67°", "relative_energy_kcal_per_mol": 1.03}
{"conformer": "5", "shape": "C1-S2-C5-O6 -69°; S2-C5-O6-C7 97°; C5-O6-C7-O8 -1°; O6-C7-C9-C10 -176°; C12-C13-C14-C15 125°", "relative_energy_kcal_per_mol": 1.05}

CS(=O)(=O)COC(=O)c1cccc(F)c1:

{"conformer": "1", "shape": "C1-S2-C5-O6 -69°; S2-C5-O6-C7 98°; C5-O6-C7-O8 -1°; O6-C7-C9-C10 3°", "relative_energy_kcal_per_mol": 0.00}
{"conformer": "2", "shape": "C1-S2-C5-O6 102°; S2-C5-O6-C7 -79°; C5-O6-C7-O8 -2°; O6-C7-C9-C10 -5°", "relative_energy_kcal_per_mol": 0.39}
{"conformer": "3", "shape": "C1-S2-C5-O6 63°; S2-C5-O6-C7 99°; C5-O6-C7-O8 7°; O6-C7-C9-C10 177°", "relative_energy_kcal_per_mol": 0.89}
{"conformer": "4", "shape": "C1-S2-C5-O6 62°; S2-C5-O6-C7 103°; C5-O6-C7-O8 7°; O6-C7-C9-C10 -177°", "relative_energy_kcal_per_mol": 0.91}